## Calculated enthalpies of isomers (gas phase, 298.15 K, from a machine-learned potential, ±0.7 kcal/mol)

### C13H16BrNO3

{"isomer": "CCOc1cc2onc(Br)c2c(OC)c1C(C)C", "enthalpy_above_the_lowest_of_these_kcal_per_mol": 4.1}
{"isomer": "C=C(OC[C@H]1N[C@@H]1CCO)c1cccc(Br)c1O", "enthalpy_above_the_lowest_of_these_kcal_per_mol": 0.0}

### C12H16BrNO

{"isomer": "CC(=O)NCC[C@H](Br)c1ccc(C)cc1", "enthalpy_above_the_lowest_of_these_kcal_per_mol": 1.9}
{"isomer": "CC(=O)N[C@H](Br)CCc1ccc(C)cc1", "enthalpy_above_the_lowest_of_these_kcal_per_mol": 0.0}